# Isomers, computed (gas phase, 298.15 K)

## C14H24N2O2 (±1.2 kJ/mol)

isomer                                  relative enthalpy (kJ/mol)
CC(=O)N[C@@H]1CCC[C@H]1C(=O)NC1CCCCC1   0
CC(=O)N[C@@H]1CCC[C@@H]1C(=O)NC1CCCCC1  6

## C10H13NO (±0.9 kJ/mol)

isomer                        relative enthalpy (kJ/mol)
CC[C@@H]1O[C@H]1c1ccc(N)cc1   0
CC[C@@H]1O[C@@H]1c1ccc(N)cc1  3

## C11H10N2O2S (±1.1 kJ/mol)

isomer                            relative enthalpy (kJ/mol)
CS(=O)(=O)/C=C/C=N/c1ccc(C#N)cc1  0
CS(=O)(=O)/C=C\C=N\c1ccc(C#N)cc1  6
CS(=O)(=O)/C=C/C=N\c1ccc(C#N)cc1  10
CS(=O)(=O)/C=C\C=N/c1ccc(C#N)cc1  22

## C7H12N2O2 (±2 kJ/mol)

isomer                           relative enthalpy (kJ/mol)
COCCC(=N)OCCC#N                  208
CC(C)[C@@H]1C(=O)NC(=O)[C@H]1N   0
N#C[C@@]1(CO)C[C@H](CCO)N1       234
CC(=O)[C@@H]1CC(=O)N(CN)C1       70
O=[N+]([O-])N1CC[C@@H](C2CC2)C1  496

## C16H29FN2O2S2 (±1.4 kJ/mol)

isomer                                                                         relative enthalpy (kJ/mol)
CC(C)(C)[C@@H]1CS[C@@H]2N[C@@H]3[C@@H](CCCC[C@H]3F)[C@@H](S(N)(=O)=O)[C@@H]12  21
CC(C)(C)[C@@H]1CS[C@@H]2N[C@@H]3[C@H](CCCC[C@H]3F)[C@@H](S(N)(=O)=O)[C@@H]12   0
CC(C)(C)[C@@H]1CS[C@@H]2N[C@H]3[C@H](CCCC[C@@H]3F)[C@@H](S(N)(=O)=O)[C@H]12    15
CC(C)(C)[C@@H]1CS[C@@H]2N[C@@H]3[C@H](CCCC[C@@H]3F)[C@H](S(N)(=O)=O)[C@@H]12   29

## C13H13FN6O3 (±4 kJ/mol)

isomer                                                 relative enthalpy (kJ/mol)
O=C(Nc1cnnc(C(=O)[C@@H]2CC[C@H](O)C2)c1F)c1ncn[nH]1    200
COC(=O)c1nc(F)nc(CNc2cccc(NC(C)=O)n2)n1                0
C#C[C@@H](O)c1[nH]c(/C(C(=O)O)=C(/C)c2n[nH]cc2F)nc1NN  417

## C7H13NO (±0.8 kJ/mol)

isomer             relative enthalpy (kJ/mol)
CCN(C)/C=C\C(C)=O  21
CCN(C)/C=C/C(C)=O  0

## C7H14F2Si (±0.8 kJ/mol)

isomer                    relative enthalpy (kJ/mol)
C/C(=C\C(F)F)[Si](C)(C)C  0
C/C(=C/C(F)F)[Si](C)(C)C  3